Calculated reaction energies (gas phase, 298.15 K, ±3 kJ/mol)

{"reaction": "NCC1CCN(c2ccccc2)C1 + chlorine (ClCl) ⇌ NCC1CN(c2ccccc2)CC1Cl + hydrogen chloride (Cl)", "type": "chlorination of a saturated carbon", "heat_of_reaction_kj_per_mol": -129, "gibbs_energy_of_reaction_kj_per_mol": -125, "log10_k": 21.9}
{"reaction": "NCC1CCN(c2ccccc2)C1 + nitric acid (O[N+](=O)[O-]) ⇌ NCC1CCN(c2ccccc2[N+](=O)[O-])C1 + water (O)", "type": "nitration of the aromatic ring with nitric acid", "heat_of_reaction_kj_per_mol": -110, "gibbs_energy_of_reaction_kj_per_mol": -101, "log10_k": 17.6}
{"reaction": "NCC1CCN(c2ccccc2)C1 + chlorine (ClCl) ⇌ NCC1(Cl)CCN(c2ccccc2)C1 + hydrogen chloride (Cl)", "type": "chlorination of a saturated carbon", "heat_of_reaction_kj_per_mol": -140, "gibbs_energy_of_reaction_kj_per_mol": -135, "log10_k": 23.6}
{"reaction": "NCC1CCN(c2ccccc2)C1 + chlorine (ClCl) ⇌ NCC1CCN(c2ccccc2Cl)C1 + hydrogen chloride (Cl)", "type": "chlorination of the aromatic ring", "heat_of_reaction_kj_per_mol": -108, "gibbs_energy_of_reaction_kj_per_mol": -103, "log10_k": 18.1}
{"reaction": "FC(F)(F)C1CCCCC1Br + hydrogen chloride (Cl) ⇌ FC(F)(F)C1CCCCC1Cl + hydrogen bromide (Br)", "type": "exchange of bromine for chlorine", "heat_of_reaction_kj_per_mol": 7, "gibbs_energy_of_reaction_kj_per_mol": 7, "log10_k": -1.1}
{"reaction": "FC(F)(F)C1CCCCC1Br + ammonia (N) ⇌ NC1CCCCC1C(F)(F)F + hydrogen bromide (Br)", "type": "exchange of bromine for amino", "heat_of_reaction_kj_per_mol": 12, "gibbs_energy_of_reaction_kj_per_mol": 14, "log10_k": -2.5}
{"reaction": "FC(F)(F)C1CCCCC1Br + chlorine (ClCl) ⇌ FC(F)(F)C1(Cl)CCCCC1Br + hydrogen chloride (Cl)", "type": "chlorination of a saturated carbon", "heat_of_reaction_kj_per_mol": -106, "gibbs_energy_of_reaction_kj_per_mol": -102, "log10_k": 17.9}
{"reaction": "FC(F)(F)C1CCCCC1Br + methane (C) ⇌ CC1CCCCC1Br + fluoroform (FC(F)F)", "type": "exchange of groups with methane", "heat_of_reaction_kj_per_mol": 24, "gibbs_energy_of_reaction_kj_per_mol": 15, "log10_k": -2.7}